Computed positions (Å), relaxed molecules. Atoms in the order of the SMILES, hydrogens last

19
C5H7NO5S
C 0.040 -1.044 -2.717
S 0.951 -1.443 -1.229
O -0.073 -1.691 -0.177
C 1.641 0.219 -0.903
C 0.508 1.148 -0.573
O -0.093 1.819 -1.356
O 0.226 1.000 0.747
N -0.979 1.654 1.123
C -1.443 1.105 2.175
C -0.878 -0.003 3.029
O -0.942 0.139 4.223
O -0.373 -1.088 2.470
H -0.493 -1.952 -2.987
H 0.747 -0.777 -3.501
H -0.653 -0.230 -2.522
H 2.320 0.094 -0.064
H 2.169 0.548 -1.794
H -2.336 1.575 2.565
H -0.341 -1.072 1.493

Bonds of each atom but hydrogen, with their lengths:
C1: S2 1.790, H13 1.087, H14 1.089, H15 1.087
S2: C1 1.790, O3 1.489, C4 1.829
O3: S2 1.489
C4: S2 1.829, C5 1.502, H16 1.087, H17 1.087
C5: C4 1.502, O6 1.194, O7 1.358
O6: C5 1.194
O7: C5 1.358, N8 1.422
N8: O7 1.422, C9 1.274
C9: N8 1.274, C10 1.509, H18 1.082
C10: C9 1.509, O11 1.204, O12 1.321
O11: C10 1.204
O12: C10 1.321, H19 0.978

Double bonds: S2=O3, C5=O6, N8=C9, C10=O11

SMILES: C[S@](=O)CC(=O)O/N=C\C(=O)O


21
C5H13BrNP
C -0.506 2.809 0.578
P 0.090 1.199 1.206
C -1.406 0.622 2.091
C 0.050 0.169 -0.321
Br -1.647 0.241 -1.332
C 0.396 -1.286 -0.044
C 0.763 -2.072 -1.293
N 1.934 -1.473 -1.932
H -0.580 3.500 1.418
H -1.477 2.726 0.091
H 0.217 3.215 -0.129
H -1.263 -0.399 2.441
H -1.553 1.257 2.964
H -2.294 0.666 1.460
H 0.776 0.582 -1.020
H -0.431 -1.775 0.473
H 1.252 -1.292 0.641
H 0.907 -3.122 -1.016
H -0.065 -2.032 -1.999
H 2.772 -1.691 -1.409
H 2.064 -1.847 -2.862

Bonds of each atom but hydrogen, with their lengths:
C1: P2 1.828, H9 1.090, H10 1.089, H11 1.090
P2: C1 1.828, C3 1.831, C4 1.842
C3: P2 1.831, H12 1.089, H13 1.089, H14 1.090
C4: P2 1.842, Br5 1.977, C6 1.521, H15 1.089
Br5: C4 1.977
C6: C4 1.521, C7 1.521, H16 1.091, H17 1.096
C7: C6 1.521, N8 1.462, H18 1.095, H19 1.089
N8: C7 1.462, H20 1.012, H21 1.011

SMILES: CP(C)[C@H](Br)CCN


30
C8H19NOSi
C 1.273 -1.208 2.185
O 0.706 0.043 1.821
C -0.441 0.076 1.074
C -0.801 -1.090 0.194
C -0.273 -0.992 -1.255
C -0.670 -2.280 -1.972
C -0.909 0.194 -1.977
C 1.246 -0.846 -1.285
N -1.164 1.119 1.071
C -0.747 2.258 1.875
Si 0.352 3.380 0.841
H 1.691 -1.727 1.325
H 0.539 -1.845 2.679
H 2.069 -0.974 2.883
H -0.456 -2.028 0.629
H -1.889 -1.128 0.158
H -0.331 -2.261 -3.009
H -0.227 -3.153 -1.487
H -1.754 -2.406 -1.974
H -1.996 0.118 -1.967
H -0.574 0.215 -3.015
H -0.641 1.139 -1.507
H 1.577 0.035 -0.735
H 1.736 -1.724 -0.861
H 1.591 -0.747 -2.316
H -1.638 2.817 2.160
H -0.214 1.971 2.784
H -0.385 3.859 -0.346
H 0.784 4.547 1.638
H 1.543 2.636 0.386

Bonds of each atom but hydrogen, with their lengths:
C1: O2 1.421, H12 1.088, H13 1.090, H14 1.084
O2: C1 1.421, C3 1.369
C3: O2 1.369, C4 1.505, N9 1.269
C4: C3 1.505, C5 1.545, H15 1.090, H16 1.089
C5: C4 1.545, C6 1.527, C7 1.527, C8 1.526
C6: C5 1.527, H17 1.091, H18 1.093, H19 1.091
C7: C5 1.527, H20 1.090, H21 1.091, H22 1.089
C8: C5 1.526, H23 1.090, H24 1.091, H25 1.092
N9: C3 1.269, C10 1.455
C10: N9 1.455, Si11 1.880, H26 1.090, H27 1.092
Si11: C10 1.880, H28 1.477, H29 1.478, H30 1.476

Double bond: C3=N9

SMILES: CO/C(CC(C)(C)C)=N\C[SiH3]


21
C7H13N
C 0.996 -2.372 0.925
C 1.155 -1.122 1.357
C 0.038 -0.160 1.617
C 0.159 1.126 0.799
C 0.032 0.911 -0.707
N 0.255 2.199 -1.371
C -1.337 0.428 -1.072
C -1.588 -0.751 -1.641
H 1.842 -3.024 0.762
H 0.010 -2.773 0.729
H 2.159 -0.752 1.538
H -0.917 -0.645 1.406
H 0.037 0.107 2.676
H 1.129 1.592 1.000
H -0.604 1.843 1.108
H 0.755 0.144 -1.011
H 0.232 2.079 -2.376
H 1.172 2.558 -1.136
H -2.148 1.113 -0.847
H -2.595 -1.059 -1.885
H -0.784 -1.437 -1.873

Bonds of each atom but hydrogen, with their lengths:
C1: C2 1.332, H9 1.080, H10 1.082
C2: C1 1.332, C3 1.497, H11 1.085
C3: C2 1.497, C4 1.529, H12 1.092, H13 1.092
C4: C3 1.529, C5 1.527, H14 1.095, H15 1.092
C5: C4 1.527, N6 1.466, C7 1.497, H16 1.097
N6: C5 1.466, H17 1.012, H18 1.012
C7: C5 1.497, C8 1.333, H19 1.085
C8: C7 1.333, H20 1.081, H21 1.082

Double bonds: C1=C2, C7=C8

SMILES: C=CCC[C@H](N)C=C


17
C5H7NO4
C -0.435 3.241 0.308
C -0.908 2.014 0.504
C -0.099 0.776 0.272
O 1.019 0.964 -0.525
O -1.009 -0.169 -0.304
C -0.603 -1.444 -0.373
C 0.609 -1.920 -0.070
N 0.827 -3.344 -0.164
O 1.946 -3.734 0.150
O -0.084 -4.071 -0.539
H -1.050 4.108 0.496
H 0.578 3.408 -0.029
H -1.914 1.849 0.864
H 0.268 0.352 1.209
H 0.747 1.453 -1.307
H -1.380 -2.114 -0.712
H 1.484 -1.368 0.220

Bonds of each atom but hydrogen, with their lengths:
C1: C2 1.330, H11 1.079, H12 1.081
C2: C1 1.330, C3 1.497, H13 1.081
C3: C2 1.497, O4 1.386, O5 1.433, H14 1.092
O4: C3 1.386, H15 0.962
O5: C3 1.433, C6 1.340
C6: O5 1.340, C7 1.337, H16 1.081
C7: C6 1.337, N8 1.444, H17 1.074
N8: C7 1.444, O9 1.226, O10 1.224
O9: N8 1.226
O10: N8 1.224

Double bonds: C1=C2, C6=C7, N8=O9

SMILES: C=C[C@H](O)O/C=C/[N+](=O)[O-]


33
C13H15F3O2
C 3.187 0.640 2.834
C 2.348 0.627 1.564
C 1.244 -0.420 1.648
C 1.764 2.023 1.312
C 1.002 2.045 0.018
O 1.490 1.853 -1.067
O -0.313 2.270 0.211
C -1.135 2.148 -0.968
C -1.458 0.704 -1.226
C -0.754 -0.026 -2.182
C -1.032 -1.371 -2.382
C -2.014 -1.992 -1.618
C -2.271 -3.459 -1.799
F -2.110 -3.842 -3.070
F -3.510 -3.801 -1.432
F -1.429 -4.200 -1.063
C -2.723 -1.276 -0.660
C -2.443 0.069 -0.471
H 2.569 0.885 3.699
H 3.636 -0.337 3.009
H 3.989 1.376 2.772
H 2.991 0.388 0.714
H 1.665 -1.407 1.840
H 0.555 -0.186 2.462
H 0.666 -0.479 0.725
H 2.573 2.750 1.233
H 1.109 2.312 2.133
H -2.031 2.715 -0.734
H -0.620 2.595 -1.815
H 0.022 0.461 -2.756
H -0.489 -1.935 -3.127
H -3.491 -1.763 -0.078
H -2.991 0.633 0.273

Bonds of each atom but hydrogen, with their lengths:
C1: C2 1.522, H19 1.091, H20 1.089, H21 1.090
C2: C1 1.522, C3 1.524, C4 1.534, H22 1.092
C3: C2 1.524, H23 1.090, H24 1.092, H25 1.091
C4: C2 1.534, C5 1.502, H26 1.091, H27 1.089
C5: C4 1.502, O6 1.205, O7 1.348
O6: C5 1.205
O7: C5 1.348, C8 1.442
C8: O7 1.442, C9 1.502, H28 1.086, H29 1.087
C9: C8 1.502, C10 1.394, C18 1.394
C10: C9 1.394, C11 1.388, H30 1.081
C11: C10 1.388, C12 1.391, H31 1.081
C12: C11 1.391, C13 1.500, C17 1.390
C13: C12 1.500, F14 1.337, F15 1.337, F16 1.342
F14: C13 1.337
F15: C13 1.337
F16: C13 1.342
C17: C12 1.390, C18 1.387, H32 1.080
C18: C9 1.394, C17 1.387, H33 1.083

Double bond: C5=O6
Aromatic bonds: C9:C10, C9:C18, C10:C11, C11:C12, C12:C17, C17:C18

SMILES: CC(C)CC(=O)OCc1ccc(C(F)(F)F)cc1